**Isomers (computed, gas phase, 298.15 K)**

C7H11NO (±0.8 kJ/mol)

isomer: enthalpy above the lowest of these (kJ/mol)
C=CN[C@@H](C=C)[C@H]1CO1: 0.0
C=CN[C@@H](C=C)[C@@H]1CO1: 0.0

C4H9NO5S (±2 kJ/mol)

CS(=O)(=O)CC(O)(O)C(N)=O: 0.0
CS(=O)(=O)[C@@H](O)C(=O)OCN: 84.8
CC(=O)NCCOS(=O)(=O)O: 13.4
O=C(O)CNS(=O)(=O)CCO: 45.2